Enthalpies of isomers of C13H17N5 (calculated, isolated molecules, 298.15 K, ±3 kJ/mol):

{"isomer": "c1ccc2nc(CN[C@H]3CCCNC3)nnc2c1", "delta_h_relative_to_the_lowest_isomer_listed_kj_per_mol": 105}
{"isomer": "CN/C(=N\\c1cnccn1)[C@H]1CCC[C@H](C#N)C1", "delta_h_relative_to_the_lowest_isomer_listed_kj_per_mol": 0}